# Enthalpies of isomers (calculated, gas phase, 298.15 K, machine-learned potential, ±0.3 kcal/mol)

## C12H10FNO4

isomer                                       ΔH relative to the lowest isomer listed (kcal/mol)
CC(=O)O[C@@H]1C(=O)NC(=O)[C@H]1c1ccc(F)cc1   0.0
CC(=O)O[C@@H]1C(=O)NC(=O)[C@@H]1c1ccc(F)cc1  0.2

## C7H8OS

isomer                   ΔH relative to the lowest isomer listed (kcal/mol)
CCc1cscc1C=O             0.0
C#C/C=C/C(=C)[S@@](C)=O  74.6

## C3H8NOP

isomer          ΔH relative to the lowest isomer listed (kcal/mol)
CC(=O)C[P@@H]N  0.0
CC(=O)NCP       4.9
CP(C)/C=N/O     43.5

## C9H13NO

isomer                             ΔH relative to the lowest isomer listed (kcal/mol)
CC(C)/C=C/[C@@H](C=O)CC#N          0.0
C=C(C)c1ccc(COC)[nH]1              2.1
N#CC[C@@H]1CC[C@@H]([C@@H]2CO2)C1  9.1
NC(=O)[C@@H]1C[C@H]1/C=C\C1CC1     13.9
C=C/C=C(\N)C(=O)C1CCC1             13.9
CC#C/C=C/C(=O)CN(C)C               39.8

## C6H8O3

isomer                 ΔH relative to the lowest isomer listed (kcal/mol)
C=C[C@@H](C=O)CC(=O)O  0.0
O=CC/C=C/CC(=O)O       0.4
COC(=O)/C=C\CC=O       9.4
CO/C=C\C(C=O)C=O       34.7

## C7H11N3O3S2

isomer                                    ΔH relative to the lowest isomer listed (kcal/mol)
CS(=O)(=O)[C@@H]1CO[C@H](Nc2c[nH]cn2)S1   0.0
CS(=O)(=O)[C@@H]1CO[C@@H](Nc2c[nH]cn2)S1  1.7